Bond dissociation enthalpies of CS(=O)(=O)C=CCCO, calculated (isolated molecules, 298.15 K, from a machine-learned potential, ±2 kJ/mol)

bond,radicals formed,bond dissociation enthalpy (kJ/mol)
C-S,[CH3] (methyl radical) + O=[S](=O)C=CCCO,302
C-S,C[S](=O)=O + [CH]=CCCO,341
C-C,[CH]=CS(C)(=O)=O + [CH2]CO,431
C-C,[CH2]C=CS(C)(=O)=O + [CH2]O,306
C-O,[CH2]CC=CS(C)(=O)=O + [OH] (hydroxyl radical),399
C-H,[CH2]S(=O)(=O)C=CCCO + [H] (hydrogen atom),436
C-H,CS(=O)(=O)[C]=CCCO + [H] (hydrogen atom),459
C-H,CS(=O)(=O)C=[C]CCO + [H] (hydrogen atom),438
C-H,CS(=O)(=O)C=C[CH]CO + [H] (hydrogen atom),366
C-H,CS(=O)(=O)C=CC[CH]O + [H] (hydrogen atom),390
O-H,CS(=O)(=O)C=CCC[O] + [H] (hydrogen atom),444